## Geometry, computed (gas phase, Å, at the energy minimum)

23
C6H11NO4S
H -0.088 -0.780 -1.667
H -0.611 -0.604 2.098
H -2.355 -0.894 -1.643
O -1.962 0.151 0.119
C -2.548 0.071 -1.176
O 2.080 -2.022 -1.177
H 3.040 -2.009 -1.194
O 0.411 1.638 -1.513
H 1.716 1.279 1.427
C -0.579 0.235 0.171
H -3.614 0.191 -1.021
H -0.730 1.161 2.064
H -2.189 0.871 -1.827
C -0.214 0.302 1.641
H 2.078 0.014 -0.827
C 1.635 -0.907 -0.447
H 1.482 0.449 2.956
S 2.138 -1.089 1.296
C 0.126 -0.867 -0.604
H -0.279 -1.812 -0.239
C 1.283 0.389 1.889
O -0.607 2.609 0.131
N -0.210 1.622 -0.459
SMILES: CO[C@@]1([N+](=O)[O-])CCS[C@@H](O)C1

37
C17H14F3NO2
C 5.194 2.880 -0.772
C -2.116 -1.468 0.193
H -1.640 -2.559 2.018
C 0.176 -0.714 0.983
H 4.452 3.672 -0.881
H -2.392 -0.976 2.272
C 3.559 0.695 1.621
H 6.177 3.317 -0.636
H 2.255 -0.587 2.702
C 1.383 0.004 0.813
H 0.054 -1.283 1.894
C -4.571 1.057 -0.246
C 2.404 -0.009 1.800
C -0.810 -0.688 0.027
C 2.793 1.490 -0.537
C -2.393 -1.867 1.650
O 4.946 2.107 0.386
C -4.173 -0.723 -1.310
O -3.515 0.501 0.390
C -3.266 -0.650 -0.310
H -1.373 0.105 -1.905
H 5.192 2.256 -1.667
H 2.925 2.061 -1.444
H -3.367 -2.345 1.722
C 3.758 1.454 0.440
H 0.703 1.353 -2.242
N -5.009 0.389 -1.255
C -2.026 -2.756 -0.632
C -0.600 0.074 -1.149
C 0.562 0.775 -1.338
H -4.288 -1.483 -2.060
H 4.344 0.695 2.364
C 1.587 0.762 -0.363
H -4.937 1.987 0.148
F -1.838 -2.519 -1.934
F -3.140 -3.492 -0.527
F -1.012 -3.516 -0.216
SMILES: COc1ccc2cc([C@@](C)(c3cnco3)C(F)(F)F)ccc2c1

25
C7H13N3O2
C 2.184 1.593 -0.910
H 2.793 3.206 0.439
C 2.863 2.122 0.374
O -1.833 1.649 -0.883
H -1.100 -2.123 -1.901
H 2.018 0.413 1.438
H 2.564 0.605 -1.172
C 0.884 1.469 -0.089
H -1.839 -1.543 1.645
H 3.887 1.817 0.567
C 1.743 1.439 1.190
C -2.291 -2.435 1.216
N -2.047 -0.602 -0.874
H 2.169 2.223 -1.795
C -1.299 0.569 -0.721
H -3.337 -2.205 1.023
H 0.297 2.382 -0.150
H -2.895 -0.460 -1.399
O -1.183 -3.941 -0.295
H 1.356 1.934 2.077
C -1.603 -2.829 -0.061
H 0.327 -0.568 -0.288
N -0.012 0.376 -0.343
N -1.427 -1.825 -0.993
H -2.219 -3.268 1.905
SMILES: CC(=O)NNC(=O)NC1CCC1

28
C11H13NO3
C -0.476 0.895 0.116
H 0.129 -1.164 1.535
C -1.478 1.360 3.747
H 0.082 1.830 0.047
N 0.736 -1.218 0.722
C -1.257 0.832 1.395
C -0.772 1.442 2.552
H 1.598 -2.071 -1.553
C 2.122 -1.119 -1.512
O 2.046 -0.039 -4.992
H -3.233 0.603 4.725
C -3.171 0.050 2.651
C 0.513 -0.236 -0.045
H 2.882 -1.176 -0.734
H -1.142 0.867 -0.748
H -2.844 -0.346 0.567
H 3.161 0.238 -2.827
H 0.164 1.984 2.514
H -4.106 -0.492 2.684
H 1.374 -0.183 -5.671
H 3.526 -1.461 -3.086
C -2.461 0.133 1.458
O 1.194 -0.079 -1.198
C 2.725 -0.759 -2.846
C 1.716 -0.844 -3.960
O 0.746 -1.553 -3.974
H -1.092 1.841 4.634
C -2.681 0.664 3.798
SMILES: N=C(Cc1ccccc1)OCCC(=O)O

22
C7H11NO3
H 1.003 -0.181 -2.329
H -1.264 1.337 0.713
H -0.144 -1.965 -1.158
N 0.056 1.018 -0.895
H 3.384 0.427 1.219
C 2.476 0.493 1.815
H 2.158 -0.520 2.053
C -0.801 -1.168 -1.497
C -1.596 -0.624 -0.300
O 0.982 2.295 1.224
C -1.234 -1.282 1.012
H -1.616 -0.754 1.907
H -1.449 -1.569 -2.273
C -1.266 0.881 -0.274
O -0.603 -2.301 1.132
C -0.004 0.050 -1.998
H 2.671 1.056 2.720
O 0.988 0.373 0.026
H -0.528 0.562 -2.804
H -1.953 1.441 -0.908
C 1.414 1.196 1.020
H -2.675 -0.762 -0.408
SMILES: CC(=O)ON1CC[C@@H](C=O)C1

37
C12H23NS
C -1.666 -1.821 1.237
H 1.377 -0.605 0.959
C -0.416 2.256 0.433
C 2.040 -1.272 -1.417
C 0.334 1.446 -0.616
H 2.091 -2.009 -0.615
H -0.557 2.223 3.909
H -2.160 -1.825 0.268
S -2.047 -0.209 2.070
C 0.582 -0.076 -3.028
H -0.540 3.642 2.854
H 0.861 -0.731 -3.854
C -0.225 -2.146 -1.980
H -1.883 2.499 2.777
C -0.803 2.585 2.910
H -1.493 2.156 0.273
C -0.291 0.290 1.980
H 1.413 1.569 -0.469
H 1.007 1.943 1.976
C 0.595 -0.877 -1.722
H -2.044 -2.644 1.837
H 0.164 -2.265 1.942
H -1.123 -0.089 -0.699
C -0.071 1.792 1.837
H 0.179 -0.036 2.913
H -0.249 -2.788 -1.105
H 0.208 -2.702 -2.813
H 2.498 -1.714 -2.303
H -1.250 -1.886 -2.255
C 0.291 -0.574 0.843
H -0.173 3.316 0.334
H -0.413 0.320 -3.240
H 0.103 1.849 -1.599
C -0.036 -0.041 -0.564
H 1.286 0.756 -3.013
H 2.641 -0.406 -1.133
N -0.231 -1.925 1.073
SMILES: C[C@@H]1CC[C@@H](C(C)(C)C)[C@@H]2NCS[C@@H]21